Calculated proton affinities (gas phase, 298.15 K, from a machine-learned potential, ±0.019 eV)

**CC(=O)N1CCC(S)C1**

ion formed             atom  proton affinity (eV)
CC(=[OH+])N1CCC(S)C1   O     9.556
CC(=O)N1CCC([SH2+])C1  S     8.230

**CSC=CC1CC1Br**

ion formed        atom  proton affinity (eV)
C[SH+]C=CC1CC1Br  S     8.694

**CSCC(C)(C)C**

ion formed       atom  proton affinity (eV)
C[SH+]CC(C)(C)C  S     8.889

**NCC(O)O**

ion formed    atom  proton affinity (eV)
[NH3+]CC(O)O  N     9.509

**CN(C)C1CCN1**

ion formed       atom  proton affinity (eV)
C[NH+](C)C1CCN1  N     10.111